**Computed conformers (gas phase, atoms numbered as in the SMILES, hydrogens last, from a machine-learned potential, ±0.1 kcal/mol)**

COc1ccc(C#Cc2cnon2)c2nnc(COC(F)F)cc12

{"conformer": "1", "shape": "C1-O2-C3-C4 0°; N16-C17-C18-O19 -171°; C17-C18-O19-C20 -168°; C18-O19-C20-F21 62°", "delta_e_kcal_per_mol": 0.00}
{"conformer": "2", "shape": "C1-O2-C3-C4 0°; N16-C17-C18-O19 173°; C17-C18-O19-C20 107°; C18-O19-C20-F21 61°", "delta_e_kcal_per_mol": 0.27}
{"conformer": "3", "shape": "C1-O2-C3-C4 0°; N16-C17-C18-O19 170°; C17-C18-O19-C20 109°; C18-O19-C20-F21 60°", "delta_e_kcal_per_mol": 0.27}
{"conformer": "4", "shape": "C1-O2-C3-C4 0°; N16-C17-C18-O19 178°; C17-C18-O19-C20 -176°; C18-O19-C20-F21 173°", "delta_e_kcal_per_mol": 1.15}
{"conformer": "5", "shape": "C1-O2-C3-C4 0°; N16-C17-C18-O19 112°; C17-C18-O19-C20 -70°; C18-O19-C20-F21 85°", "delta_e_kcal_per_mol": 2.26}

COc1ccc(C#N)c([P@@](C)CNO)c1

{"conformer": "1", "shape": "C1-O2-C3-C4 -180°; C6-C9-P10-C11 176°; C9-P10-C12-N13 69°; P10-C12-N13-O14 76°; C12-N13-O14-H27 -117°; hydrogen bond O14-H···N8 2.09 Å", "delta_e_kcal_per_mol": 0.00}
{"conformer": "2", "shape": "C1-O2-C3-C4 180°; C6-C9-P10-C11 -177°; C9-P10-C12-N13 -50°; P10-C12-N13-O14 175°; C12-N13-O14-H27 123°", "delta_e_kcal_per_mol": 1.14}
{"conformer": "3", "shape": "C1-O2-C3-C4 0°; C6-C9-P10-C11 69°; C9-P10-C12-N13 81°; P10-C12-N13-O14 165°; C12-N13-O14-H27 126°", "delta_e_kcal_per_mol": 1.60}
{"conformer": "4", "shape": "C1-O2-C3-C4 -179°; C6-C9-P10-C11 -49°; C9-P10-C12-N13 75°; P10-C12-N13-O14 170°; C12-N13-O14-H27 120°", "delta_e_kcal_per_mol": 2.55}
{"conformer": "5", "shape": "C1-O2-C3-C4 -180°; C6-C9-P10-C11 -173°; C9-P10-C12-N13 -48°; P10-C12-N13-O14 -174°; C12-N13-O14-H27 -118°", "delta_e_kcal_per_mol": 2.62}